## Isomers of C9H7F3O3, computed (gas phase, 298.15 K, machine-learned potential, ±3 kJ/mol)

isomer: relative enthalpy (kJ/mol)
O=C(O)OCc1ccc(C(F)(F)F)cc1: 0.0
O=C(OCC(F)(F)F)c1cccc(O)c1: 34.0
COC(=O)c1cccc(OC(F)(F)F)c1: 48.7
COC(=O)c1ccccc1OC(F)(F)F: 64.4
O=C1OC[C@@H](C(F)(F)F)[C@@H]1c1ccco1: 101.1
O=C(/C=C/[C@@H](O)c1ccco1)C(F)(F)F: 233.0